**Conformers (computed, isolated molecules, atoms numbered as in the SMILES, hydrogens last, machine-learned potential, ±0.004 eV)**

**NC(=O)[C@@H]1CC[C@H](Cc2ccccc2)C1**

| conformer | shape | energy above the lowest (eV) |
| --- | --- | --- |
| 1 | H16-N1-C2-O3 179°; N1-C2-C4-C5 -145°; C6-C7-C8-C9 -177°; C7-C8-C9-C10 106° | 0.000 |
| 2 | H16-N1-C2-O3 6°; N1-C2-C4-C5 -149°; C6-C7-C8-C9 -176°; C7-C8-C9-C10 108° | 0.000 |
| 3 | H16-N1-C2-O3 174°; N1-C2-C4-C5 -155°; C6-C7-C8-C9 -179°; C7-C8-C9-C10 -79° | 0.036 |
| 4 | H16-N1-C2-O3 -176°; N1-C2-C4-C5 -92°; C6-C7-C8-C9 178°; C7-C8-C9-C10 101° | 0.040 |
| 5 | H16-N1-C2-O3 174°; N1-C2-C4-C5 -156°; C6-C7-C8-C9 64°; C7-C8-C9-C10 80° | 0.046 |

**COC(=O)c1ccccc1CN**

| conformer | shape | energy above the lowest (eV) |
| --- | --- | --- |
| 1 | C1-O2-C3-O4 1°; O2-C3-C5-C6 21°; C9-C10-C11-N12 99°; C10-C11-N12-H22 66°; hydrogen bond N12-H···O4 2.24 Å | 0.000 |
| 2 | C1-O2-C3-O4 -1°; O2-C3-C5-C6 -24°; C9-C10-C11-N12 -95°; C10-C11-N12-H22 -75°; hydrogen bond N12-H···O4 2.27 Å | 0.035 |
| 3 | C1-O2-C3-O4 1°; O2-C3-C5-C6 17°; C9-C10-C11-N12 -8°; C10-C11-N12-H22 -73° | 0.058 |
| 4 | C1-O2-C3-O4 2°; O2-C3-C5-C6 -157°; C9-C10-C11-N12 96°; C10-C11-N12-H22 60° | 0.058 |
| 5 | C1-O2-C3-O4 0°; O2-C3-C5-C6 11°; C9-C10-C11-N12 -5°; C10-C11-N12-H22 62° | 0.089 |

**C#CCCOC(=O)OCc1ccc(C#N)cc1**

| conformer | shape | energy above the lowest (eV) |
| --- | --- | --- |
| 1 | C2-C3-C4-O5 175°; C3-C4-O5-C6 81°; C4-O5-C6-O7 0°; O5-C6-O8-C9 177°; C6-O8-C9-C10 -81° | 0.000 |
| 2 | C2-C3-C4-O5 -175°; C3-C4-O5-C6 -81°; C4-O5-C6-O7 -1°; O5-C6-O8-C9 -176°; C6-O8-C9-C10 77° | 0.002 |
| 3 | C2-C3-C4-O5 -175°; C3-C4-O5-C6 -81°; C4-O5-C6-O7 0°; O5-C6-O8-C9 177°; C6-O8-C9-C10 -83° | 0.005 |
| 4 | C2-C3-C4-O5 -61°; C3-C4-O5-C6 -78°; C4-O5-C6-O7 -1°; O5-C6-O8-C9 -176°; C6-O8-C9-C10 80° | 0.020 |
| 5 | C2-C3-C4-O5 60°; C3-C4-O5-C6 78°; C4-O5-C6-O7 2°; O5-C6-O8-C9 175°; C6-O8-C9-C10 -76° | 0.021 |